Computed proton affinities (isolated molecules, 298.15 K, ±1.8 kJ/mol)

O=COCBr:

| ion formed | atom | proton affinity (kJ/mol) |
| --- | --- | --- |
| [OH+]=COCBr | O | 766 |
| O=C[OH+]CBr | O | 686 |

O=COCC(=O)O:

| ion formed | atom | proton affinity (kJ/mol) |
| --- | --- | --- |
| O=C(O)COC=[OH+] | O | 800 |
| O=COCC(O)=[OH+] | O | 800 |
| O=C[OH+]CC(=O)O | O | 713 |

O=COCC(F)(F)F:

| ion formed | atom | proton affinity (kJ/mol) |
| --- | --- | --- |
| [OH+]=COCC(F)(F)F | O | 745 |
| O=C[OH+]CC(F)(F)F | O | 666 |